# Bond dissociation enthalpies, calculated (isolated molecules, 298.15 K, some bonds left out, from a machine-learned potential, ±0.02 eV)

## O=CCNS(=O)(=O)CCl

bond  radicals formed              bond dissociation enthalpy (eV)
N-H   O=CC[N]S(=O)(=O)CCl + [H]    4.544
C-H   O=CCNS(=O)(=O)[CH]Cl + [H]   4.245
C-H   O=[C]CNS(=O)(=O)CCl + [H]    3.971
C-N   [CH2]C=O + [NH]S(=O)(=O)CCl  3.622
C-Cl  [CH2]S(=O)(=O)NCC=O + [Cl]   3.565
C-H   O=C[CH]NS(=O)(=O)CCl + [H]   3.555
C-C   [CH]=O + [CH2]NS(=O)(=O)CCl  3.410
N-S   [NH]CC=O + O=[S](=O)CCl      3.329
C-S   O=CCN[S](=O)=O + [CH2]Cl     2.985

## C#CNC(F)(C#N)c1nncn1CC(C)=O

bond  radicals formed                         bond dissociation enthalpy (eV)
C-H   [C]#CNC(F)(C#N)c1nncn1CC(C)=O + [H]     5.322
C-N   [C]#C + CC(=O)Cn1cnnc1C([NH])(F)C#N     5.261
C-H   C#CNC(F)(C#N)c1nn[c]n1CC(C)=O + [H]     5.203
C-C   C#CN[C](F)c1nncn1CC(C)=O + [C]#N        4.504
C-C   C#CN[C](F)C#N + CC(=O)Cn1[c]nnc1        4.496
C-H   C#CNC(F)(C#N)c1nncn1CC([CH2])=O + [H]   4.212
N-H   C#C[N]C(F)(C#N)c1nncn1CC(C)=O + [H]     3.962
C-H   C#CNC(F)(C#N)c1nncn1[CH]C(C)=O + [H]    3.864
C-C   C#CNC(F)(C#N)c1nncn1C[C]=O + [CH3]      3.842
C-F   C#CN[C](C#N)c1nncn1CC(C)=O + [F]        3.768
C-N   C#CNC(F)(C#N)C1=NN=C[N]1 + [CH2]C(C)=O  3.735
C-C   C#CNC(F)(C#N)c1nncn1[CH2] + C[C]=O      3.438
C-N   C#C[NH] + CC(=O)Cn1cnnc1[C](F)C#N       2.591

## COC(=O)CSCCc1ccccc1

bond  radicals formed                 bond dissociation enthalpy (eV)
C-H   COC(=O)CSCCc1[c]cccc1 + [H]     4.873
C-H   COC(=O)CSCCc1cc[c]cc1 + [H]     4.863
C-H   COC(=O)CSCCc1c[c]ccc1 + [H]     4.847
C-C   [CH2]CSCC(=O)OC + [c]1ccccc1    4.456
C-H   [CH2]OC(=O)CSCCc1ccccc1 + [H]   4.288
C-O   C[O] + O=[C]CSCCc1ccccc1        4.273
C-H   COC(=O)CS[CH]Cc1ccccc1 + [H]    4.024
C-H   COC(=O)CSC[CH]c1ccccc1 + [H]    3.732
C-H   COC(=O)[CH]SCCc1ccccc1 + [H]    3.702
C-C   CO[C]=O + [CH2]SCCc1ccccc1      3.686
C-O   [CH3] + [O]C(=O)CSCCc1ccccc1    3.628
C-S   COC(=O)C[S] + [CH2]Cc1ccccc1    3.296
C-C   [CH2]SCC(=O)OC + [CH2]c1ccccc1  3.086
C-S   [CH2]C(=O)OC + [S]CCc1ccccc1    2.995

## CNc1[nH]cnc1C

bond  radicals formed          bond dissociation enthalpy (eV)
C-H   CNc1[nH][c]nc1C + [H]    5.002
C-C   CNc1[c]nc[nH]1 + [CH3]   4.738
C-N   C[NH] + Cc1[c][nH]cn1    4.537
C-H   [CH2]c1nc[nH]c1NC + [H]  3.910
N-H   CNC1=C(C)N=C[N]1 + [H]   3.275
C-N   [CH3] + Cc1nc[nH]c1[NH]  2.573

## C=CCSCC(C)=O

bond  radicals formed         bond dissociation enthalpy (eV)
C-H   [CH]=CCSCC(C)=O + [H]   4.845
C-H   C=[C]CSCC(C)=O + [H]    4.737
C-H   [CH2]C(=O)CSCC=C + [H]  4.264
C-C   [CH]=C + [CH2]SCC(C)=O  4.142
C-H   C=CCS[CH]C(C)=O + [H]   3.733
C-C   C=CCSC[C]=O + [CH3]     3.719
C-H   C=C[CH]SCC(C)=O + [H]   3.645
C-C   [CH2]SCC=C + C[C]=O     3.360
C-S   C=CC[S] + [CH2]C(C)=O   3.055
C-S   [CH2]C=C + CC(=O)C[S]   2.711

## C=CCNCO

bond  radicals formed    bond dissociation enthalpy (eV)
C-H   [CH]=CCNCO + [H]   4.814
C-H   C=[C]CNCO + [H]    4.697
O-H   C=CCNC[O] + [H]    4.547
N-H   C=CC[N]CO + [H]    4.188
C-H   C=CCN[CH]O + [H]   4.131
C-C   [CH]=C + [CH2]NCO  4.010
C-O   [CH2]NCC=C + [OH]  3.976
C-N   C=CC[NH] + [CH2]O  3.691
C-H   C=C[CH]NCO + [H]   3.364
C-N   [CH2]C=C + [NH]CO  2.988